**Conformers of Cc1ccc(NC(=O)Nc2cncc(OC(F)(F)F)c2)nc1 (calculated, gas phase, atoms numbered as in the SMILES, hydrogens last, from a machine-learned potential, ±0.1 kcal/mol)**

conformer	shape	ΔE (kcal/mol)
1	C4-C5-N6-C7 -179°; C5-N6-C7-O8 179°; N6-C7-N9-C10 179°; C7-N9-C10-C11 179°; C13-C14-O15-C16 97°; hydrogen bond N9-H···N21 1.86 Å	0.00
2	C4-C5-N6-C7 -177°; C5-N6-C7-O8 178°; N6-C7-N9-C10 179°; C7-N9-C10-C11 180°; C13-C14-O15-C16 4°; hydrogen bond N9-H···N21 1.86 Å	0.55
3	C4-C5-N6-C7 -177°; C5-N6-C7-O8 178°; N6-C7-N9-C10 178°; C7-N9-C10-C11 1°; C13-C14-O15-C16 174°; hydrogen bond N9-H···N21 1.85 Å	1.65
4	C4-C5-N6-C7 -178°; C5-N6-C7-O8 179°; N6-C7-N9-C10 179°; C7-N9-C10-C11 1°; C13-C14-O15-C16 -4°; hydrogen bond N9-H···N21 1.85 Å	1.94
5	C4-C5-N6-C7 3°; C5-N6-C7-O8 -1°; N6-C7-N9-C10 -178°; C7-N9-C10-C11 179°; C13-C14-O15-C16 178°	4.87